A distorted molecule: calculated positions (bohr), displacements from the relaxed shape (bohr), forces (hartree/bohr, ±0.00018) and work on the way back, half of force times distance (hartree); atoms in the order of the SMILES, hydrogens last

C(=CCc1ccccc1)=CCc1ccco1:

Positions:
C1 -4.315 1.389 0.117
C2 -4.287 3.779 -0.011
C3 -1.938 5.378 0.551
C4 0.377 3.939 1.233
C5 2.195 3.201 -0.636
C6 4.212 1.696 -0.135
C7 4.543 1.052 2.225
C8 3.198 1.621 4.320
C9 1.052 2.963 3.603
C10 -4.498 -0.767 -0.161
C11 -3.685 -2.320 -2.766
C12 -1.202 -4.024 -1.750
C13 0.501 -3.624 -0.131
C14 2.572 -5.682 -0.856
C15 1.508 -7.026 -2.872
O16 -0.745 -6.061 -3.920
H17 -5.985 4.880 -0.710
H18 -2.447 6.555 2.502
H19 -1.941 7.032 -0.660
H20 1.593 3.949 -2.433
H21 5.576 1.510 -1.621
H22 6.415 0.246 2.774
H23 3.702 0.872 5.824
H24 -0.515 3.539 5.213
H25 -4.849 -2.141 1.186
H26 -4.875 -3.899 -3.221
H27 -3.044 -1.353 -4.265
H28 0.481 -2.500 1.239
H29 4.161 -6.263 0.455
H30 2.316 -8.483 -4.198

Displacements:
C1 -0.009 -0.055 0.257
C2 -0.018 -0.134 0.039
C3 0.058 -0.092 -0.163
C4 0.037 -0.001 0.011
C5 0.191 -0.150 0.099
C6 0.043 -0.238 0.146
C7 -0.157 -0.031 0.076
C8 0.153 -0.023 0.210
C9 0.175 -0.093 -0.042
C10 -0.199 0.258 0.082
C11 -0.156 0.185 -0.223
C12 -0.013 -0.038 0.293
C13 -0.116 0.220 0.100
C14 0.132 0.076 -0.029
C15 -0.085 -0.117 0.077
O16 -0.120 -0.203 -0.197
H17 -0.020 -0.071 -0.163
H18 0.040 -0.017 0.113
H19 -0.328 0.196 0.126
H20 -0.007 -0.066 0.193
H21 0.139 0.018 0.200
H22 0.026 0.255 0.269
H23 0.258 -0.117 -0.181
H24 -0.112 0.045 0.033
H25 -0.036 -0.046 -0.243
H26 0.161 -0.092 -0.136
H27 0.186 -0.132 -0.136
H28 -0.180 0.013 -0.066
H29 0.022 -0.049 0.266
H30 0.019 -0.050 -0.109

Forces:
C1 0.0085 0.2192 0.0218
C2 0.0032 0.0827 -0.0116
C3 -0.0426 0.0299 0.0800
C4 0.0611 -0.0355 -0.0186
C5 -0.0695 0.0344 -0.0060
C6 -0.0084 0.0362 -0.0698
C7 0.1090 -0.0512 0.0716
C8 -0.0841 0.0729 -0.1680
C9 -0.0896 0.0418 0.0827
C10 0.0019 -0.2865 -0.1023
C11 0.0316 -0.0594 0.1277
C12 -0.1267 0.0178 -0.1442
C13 0.0992 -0.1448 -0.0831
C14 -0.0393 -0.0041 0.0090
C15 0.0195 0.0099 -0.0224
O16 0.0370 0.0398 0.1032
H17 0.0201 -0.0163 0.0134
H18 0.0080 -0.0298 -0.0403
H19 0.0179 -0.0074 -0.0146
H20 0.0155 -0.0047 -0.0138
H21 0.0060 -0.0125 -0.0002
H22 -0.0135 -0.0052 -0.0137
H23 0.0343 -0.0555 0.1481
H24 0.0418 -0.0162 -0.0356
H25 -0.0131 -0.0216 0.0304
H26 -0.0200 0.0055 -0.0044
H27 0.0164 0.0427 -0.0510
H28 0.0028 0.0946 0.1116
H29 -0.0212 0.0085 -0.0267
H30 -0.0058 0.0149 0.0268

Work:
C1 0.0033
C2 0.0058
C3 0.0091
C4 -0.0010
C5 0.0095
C6 0.0096
C7 0.0050
C8 0.0249
C9 0.0115
C10 0.0413
C11 0.0222
C12 0.0206
C13 0.0258
C14 0.0029
C15 0.0023
O16 0.0164
H17 0.0007
H18 0.0019
H19 0.0046
H20 0.0012
H21 -0.0003
H22 0.0027
H23 0.0057
H24 0.0033
H25 0.0030
H26 0.0016
H27 -0.0022
H28 0.0033
H29 0.0040
H30 0.0019

Sum of the work: 0.2407 hartree. Energy above the relaxed shape: 0.2484 hartree